# Reaction enthalpies from bond strengths (calculated, isolated molecules, 298.15 K, bond dissociation enthalpies in kcal/mol, ±0.5 kcal/mol)

Oc1ccc(O)o1 + C -> COc1ccc(O)o1 + [H][H]: ΔH 22.2 kcal/mol
  broken: O-H in Oc1ccc(O)o1 59.9, C-H in C 104.7
  formed: O-C in COc1ccc(O)o1 38.3, H-H in [H][H] 104.1